Distorted molecules, calculated positions (Å), relaxed positions (Å), forces (kcal/mol/Å, ±0.2) and work on the way back, half of force times distance (kcal/mol). Atoms in the order of the SMILES, hydrogens last

N#CC/C(CCCO)=N/O

20
positions, relaxed positions, forces, work
N -3.437 2.091 -0.150 -3.434 2.121 -0.087 -16.8 7.7 -10.3 -0.2
C -2.504 1.726 0.411 -2.504 1.734 0.478 30.0 -13.5 20.1 0.6
C -1.288 1.202 1.115 -1.313 1.235 1.168 -33.8 61.2 58.9 3.0
C -0.874 -0.071 0.525 -0.827 -0.065 0.577 15.8 -46.9 131.4 3.6
C -0.480 -0.135 -0.790 -0.463 -0.118 -0.874 1.8 7.8 -148.0 6.3
C 0.859 0.518 -1.186 0.918 0.493 -1.146 34.2 -34.9 82.2 3.1
C 2.062 -0.230 -0.440 2.047 -0.225 -0.423 -10.6 -4.5 14.5 0.2
O 2.129 -1.615 -0.821 2.145 -1.587 -0.793 -27.2 -18.8 16.2 -0.3
N -0.707 -1.038 1.416 -0.730 -1.011 1.430 -24.7 66.6 -32.3 1.0
O -0.228 -2.133 0.773 -0.219 -2.190 0.853 14.4 -57.8 29.7 2.9
H -0.517 2.056 1.029 -0.534 1.993 1.084 -20.5 -34.7 4.2 1.4
H -1.603 1.107 2.292 -1.535 1.091 2.223 23.3 1.1 -68.3 3.1
H -0.506 -1.105 -1.325 -0.484 -1.149 -1.217 -1.5 4.1 23.2 1.1
H -1.252 0.444 -1.341 -1.219 0.432 -1.435 6.7 -3.8 -0.5 0.2
H 0.891 1.537 -0.897 0.928 1.548 -0.859 -0.5 25.5 8.6 0.3
H 1.094 0.475 -2.190 1.103 0.451 -2.219 -2.2 -7.9 -51.2 0.8
H 1.935 -0.194 0.704 1.923 -0.129 0.661 4.5 7.5 -36.4 1.0
H 3.068 0.210 -0.723 2.997 0.237 -0.686 -29.8 -9.8 8.0 1.1
H 1.422 -2.178 -0.348 1.446 -2.056 -0.327 35.4 44.3 -22.2 2.9
H -0.173 -2.746 1.543 -0.245 -2.802 1.593 1.5 6.7 -27.8 -0.9

Sum of the work: 31.2 kcal/mol. Energy above the relaxed shape: 31.1 kcal/mol

O=C(O)Cc1ccc(CO)cc1

22
positions, relaxed positions, forces, work
O -1.778 1.140 3.290 -1.778 1.140 3.290 -0.4 0.2 0.2 0.0
C -1.004 0.253 3.047 -1.004 0.253 3.047 0.6 -0.3 -0.4 0.0
O -1.324 -1.052 3.175 -1.324 -1.052 3.175 -0.4 0.0 0.0 0.0
C 0.401 0.432 2.533 0.401 0.432 2.533 -0.3 0.3 0.1 0.0
C 0.423 0.281 1.030 0.423 0.281 1.030 -0.4 -0.6 0.6 0.0
C 0.208 1.385 0.211 0.208 1.385 0.211 3.7 0.3 -1.5 0.0
C 0.189 1.241 -1.173 0.189 1.241 -1.173 2.1 2.6 9.1 0.0
C 0.388 -0.004 -1.761 0.388 -0.004 -1.761 -29.0 8.1 33.4 0.0
C 0.187 -0.122 -3.186 0.389 -0.161 -3.258 168.8 -42.7 -58.3 20.0
O -0.382 -1.268 -3.700 -0.382 -1.268 -3.700 -40.9 1.0 11.2 0.0
C 0.600 -1.111 -0.938 0.600 -1.111 -0.938 0.5 -1.9 -0.6 0.0
C 0.613 -0.971 0.442 0.613 -0.971 0.442 2.5 2.3 -1.0 0.0
H -2.249 -1.080 3.451 -2.249 -1.080 3.451 0.2 0.1 0.1 0.0
H 0.729 1.427 2.820 0.729 1.427 2.820 -0.1 -0.5 0.0 0.0
H 1.047 -0.313 2.995 1.047 -0.313 2.995 0.0 0.2 0.0 0.0
H 0.044 2.357 0.656 0.044 2.357 0.656 0.0 0.7 0.3 0.0
H 0.016 2.106 -1.800 0.016 2.106 -1.800 -1.9 -0.4 -0.1 0.0
H 0.047 0.768 -3.723 0.047 0.768 -3.723 -27.4 30.9 -10.8 0.0
H 1.399 -0.356 -3.618 1.399 -0.356 -3.618 -61.7 21.3 25.2 0.0
H -1.273 -1.157 -3.365 -1.273 -1.157 -3.365 -14.9 -20.7 -7.5 0.0
H 0.744 -2.084 -1.387 0.744 -2.084 -1.387 -1.1 -0.4 -0.2 0.0
H 0.771 -1.835 1.072 0.771 -1.835 1.072 0.1 -0.4 0.0 0.0

Sum of the work: 20.0 kcal/mol. Energy above the relaxed shape: 23.6 kcal/mol

C#CCC[C@@H](C=O)C(C)=O

20
positions, relaxed positions, forces, work
C -0.806 2.642 -1.740 -0.816 2.666 -1.722 -10.2 -11.5 20.6 0.1
C -1.240 1.983 -0.808 -1.233 1.983 -0.819 16.5 34.3 -37.1 0.3
C -1.692 1.195 0.302 -1.688 1.141 0.286 1.3 -68.5 -22.8 2.0
C -0.543 0.694 1.180 -0.529 0.664 1.167 15.8 -23.8 -25.1 0.6
C 0.543 -0.110 0.373 0.516 -0.132 0.392 -25.6 -22.2 45.3 1.0
C 1.773 -0.297 1.267 1.759 -0.288 1.241 6.8 4.8 -12.7 0.1
O 2.343 -1.337 1.509 2.307 -1.331 1.490 -11.8 6.4 -1.6 0.2
C 0.005 -1.507 -0.044 0.002 -1.489 -0.078 23.5 42.6 -29.4 0.8
C 0.780 -2.157 -1.133 0.796 -2.180 -1.147 28.0 2.0 -8.3 0.3
O -1.010 -1.952 0.391 -1.008 -1.962 0.395 -24.1 -13.2 19.2 0.1
H -0.472 3.280 -2.532 -0.471 3.276 -2.519 -1.7 -6.0 4.5 0.0
H -2.229 0.263 -0.134 -2.224 0.279 -0.109 17.1 33.1 18.1 0.5
H -2.395 1.694 0.902 -2.394 1.704 0.896 -21.7 19.0 15.4 0.0
H -0.028 1.504 1.645 -0.049 1.531 1.625 4.4 18.6 10.5 0.1
H -0.946 0.035 1.932 -0.932 0.039 1.962 -2.5 -3.4 7.4 0.1
H 0.833 0.477 -0.474 0.826 0.452 -0.484 6.9 5.9 -15.9 0.0
H 2.182 0.658 1.645 2.146 0.664 1.649 -1.6 -0.2 4.2 0.0
H 1.818 -2.315 -0.769 1.816 -2.336 -0.795 -14.1 -2.4 -5.4 0.1
H 0.879 -1.525 -2.043 0.842 -1.550 -2.036 -6.6 -4.3 16.1 0.2
H 0.305 -3.084 -1.393 0.336 -3.132 -1.391 -0.6 -11.2 -3.2 0.3

Sum of the work: 7.0 kcal/mol. Energy above the relaxed shape: 7.2 kcal/mol